**Calculated reaction thermochemistry (isolated molecules, 298.15 K, machine-learned potential, ±0.7 kcal/mol)**

| reaction | ΔH (kcal/mol) |
| --- | --- |
| CC(=O)Nc1cccc(Cl)c1 + water, O → acetic acid, CC(=O)O + Nc1cccc(Cl)c1 | 0.9 |
| CC(=O)Nc1cccc(Cl)c1 + chlorine, ClCl → O=C(CCl)Nc1cccc(Cl)c1 + hydrogen chloride, Cl | -26.8 |